Computed positions (Å) and forces (eV/Å, ±0.009), a distorted molecule. Atoms in the order of the SMILES, hydrogens last

C[Si](C)(C)[C@H](O)CC(=O)CC1CC1

Energy above the relaxed shape: 5.553 eV

atom x y z Fx Fy Fz
C1 -2.267 -2.335 1.434 -3.175 -0.022 0.288
Si2 -0.584 -2.702 0.912 0.062 2.074 -3.344
C3 0.605 -2.571 2.232 3.473 1.942 3.284
C4 -0.451 -4.252 -0.028 1.929 -2.084 1.270
C5 -0.203 -1.304 -0.528 10.780 0.871 16.387
O6 1.232 -1.576 -0.766 -0.204 1.412 -3.614
C7 -0.176 0.086 0.145 -1.502 -0.098 -0.451
C8 0.180 1.140 -0.903 -1.012 1.956 -0.019
O9 0.436 0.883 -2.066 0.129 -0.409 0.773
C10 -0.043 2.705 -0.515 -3.330 -4.582 -1.481
C11 0.355 3.528 -1.640 3.203 4.261 3.719
C12 0.680 5.067 -1.047 3.364 -10.004 3.497
C13 1.901 4.013 -1.416 -8.136 3.886 -6.234
H14 -2.699 -3.149 2.056 0.349 0.304 -0.151
H15 -2.382 -1.407 2.087 0.033 -0.978 -1.266
H16 -2.987 -2.370 0.497 1.378 0.622 1.786
H17 0.615 -1.636 2.992 -0.474 -1.593 -2.110
H18 1.716 -2.618 1.935 -1.690 0.041 -0.045
H19 0.534 -3.349 2.989 -0.299 -0.571 -0.116
H20 0.593 -4.475 -0.338 -0.486 0.742 -0.244
H21 -0.566 -5.125 0.626 -0.382 0.073 0.421
H22 -1.097 -4.487 -0.820 -0.921 0.309 -1.253
H23 -0.665 -1.418 -1.243 -8.506 -1.462 -12.855
H24 1.391 -1.037 -1.657 -0.181 -1.677 2.801
H25 -1.260 0.216 0.442 0.999 0.707 -0.043
H26 0.462 0.228 1.082 -0.753 -0.662 -1.341
H27 -1.177 2.706 -0.373 1.101 0.081 -0.170
H28 0.307 2.782 0.457 1.306 1.050 1.610
H29 -0.264 3.516 -2.520 0.727 -0.198 -0.450
H30 0.493 5.739 -1.664 -1.285 6.096 -5.098
H31 0.641 5.193 0.008 -0.622 0.265 0.415
H32 2.498 3.660 -0.747 3.147 -2.347 4.032
H33 2.244 4.278 -2.396 0.977 -0.005 0.001